Bond strengths of CSC1C(=O)NC(=O)C1C1CCC1, computed (gas phase, 298.15 K, some bonds left out, ±2 kJ/mol)

bond	radicals formed	bond dissociation enthalpy (kJ/mol)
C-S	C[S] + O=C1[CH]C(C2CCC2)C(=O)N1	282
C-S	[CH3] (methyl radical) + O=C1NC(=O)C(C2CCC2)C1[S]	320
C-H	CS[C]1C(=O)NC(=O)C1C1CCC1 + [H] (hydrogen atom)	351
C-C	CSC1[CH]C(=O)NC1=O + [CH]1CCC1	362
C-H	CSC1[C](C2CCC2)C(=O)NC1=O + [H] (hydrogen atom)	377
C-H	[CH2]SC1C(=O)NC(=O)C1C1CCC1 + [H] (hydrogen atom)	398
C-H	CSC1C(=O)NC(=O)C1[C]1CCC1 + [H] (hydrogen atom)	411
C-H	CSC1C(=O)NC(=O)C1C1[CH]CC1 + [H] (hydrogen atom)	419
C-H	CSC1C(=O)NC(=O)C1C1C[CH]C1 + [H] (hydrogen atom)	419